Computed bonds broken and formed (gas phase, 298.15 K, bond dissociation enthalpies in kJ/mol, ±2 kJ/mol)

CC=CCN + chloromethane (CCl) → CC=C(C)CN + hydrogen chloride (Cl): ΔH -39.8 kJ/mol
  broken: C-H in CC=CCN 453.8, C-Cl in chloromethane (CCl) 349.7
  formed: C-C in CC=C(C)CN 412.2, H-Cl in hydrogen chloride (Cl) 431.1

CCC#Cc1cc[nH]n1 + chloromethane (CCl) → methane (C) + CC(Cl)C#Cc1cc[nH]n1: ΔH -14.6 kJ/mol
  broken: H-C in CCC#Cc1cc[nH]n1 361.0, C-Cl in chloromethane (CCl) 349.7
  formed: H-C in methane (C) 438.0, C-Cl in CC(Cl)C#Cc1cc[nH]n1 287.3

CCC(Cl)c1ccco1 + hydrogen fluoride (F) → CCC(F)c1ccco1 + hydrogen chloride (Cl): ΔH 17.6 kJ/mol
  broken: C-Cl in CCC(Cl)c1ccco1 290.3, F-H in hydrogen fluoride (F) 570.3
  formed: C-F in CCC(F)c1ccco1 411.9, Cl-H in hydrogen chloride (Cl) 431.1